Calculated positions (bohr), relaxed molecules. Atoms in no particular order

| atom | x (bohr) | y (bohr) | z (bohr) |
| --- | --- | --- | --- |
| C1 | -1.835 | 2.380 | 1.702 |
| C2 | 2.547 | -2.105 | -2.043 |
| H3 | 4.700 | -4.706 | -0.501 |
| H4 | -2.928 | 2.115 | 3.423 |
| C5 | 1.365 | 0.342 | -1.167 |
| H6 | 2.842 | 1.712 | -0.719 |
| H7 | 3.700 | -1.785 | -3.724 |
| O8 | 4.082 | -3.070 | -0.038 |
| H9 | -0.588 | 4.000 | 1.928 |
| O10 | 1.069 | -0.465 | 3.367 |
| H11 | -1.664 | -1.527 | 0.773 |
| O12 | -7.271 | 2.244 | -1.587 |
| C13 | -0.321 | 0.015 | 1.137 |
| H14 | 2.387 | -1.641 | 2.921 |
| H15 | 1.067 | -3.468 | -2.517 |
| O16 | -3.496 | 2.975 | -0.350 |
| H17 | 0.239 | 1.107 | -2.717 |
| N18 | -5.896 | 1.878 | 0.110 |

SMILES: O=NOC[C@H](O)CCO

| atom | x (bohr) | y (bohr) | z (bohr) |
| --- | --- | --- | --- |
| H1 | 6.143 | 0.703 | 0.033 |
| F2 | 0.648 | 1.763 | 4.513 |
| H3 | 3.347 | -2.352 | -1.124 |
| H4 | -3.400 | -1.044 | -4.428 |
| C5 | 0.101 | -0.108 | -0.938 |
| O6 | 0.420 | 1.219 | -3.125 |
| H7 | -4.855 | -0.426 | -1.458 |
| C8 | -1.483 | 1.280 | 3.194 |
| N9 | 4.322 | 1.256 | 0.130 |
| C10 | 2.632 | -0.920 | 0.164 |
| H11 | 1.947 | 2.196 | -2.858 |
| O12 | -1.354 | -2.195 | -1.281 |
| C13 | -3.709 | -1.757 | -2.527 |
| F14 | -2.144 | -1.083 | 3.766 |
| F15 | -3.249 | 2.820 | 4.081 |
| O16 | -1.206 | 1.719 | 0.731 |
| H17 | 4.115 | 2.301 | 1.715 |
| H18 | -4.639 | -3.580 | -2.596 |
| H19 | 2.362 | -1.788 | 2.009 |

SMILES: CO[C@](O)(CN)OC(F)(F)F

| atom | x (bohr) | y (bohr) | z (bohr) |
| --- | --- | --- | --- |
| H1 | 0.254 | 4.477 | -3.954 |
| H2 | 0.156 | -0.638 | 4.045 |
| C3 | -3.016 | -0.554 | 1.555 |
| H4 | 5.415 | 5.219 | -2.326 |
| C5 | -4.581 | -1.791 | -0.174 |
| C6 | 1.048 | -3.006 | 0.853 |
| H7 | 1.324 | 1.457 | -4.949 |
| H8 | -2.326 | 2.956 | 3.448 |
| C9 | 5.442 | 3.220 | -1.828 |
| C10 | 2.960 | -1.102 | -0.346 |
| C11 | -7.051 | 1.988 | -0.768 |
| H12 | -1.435 | 1.750 | -3.048 |
| C13 | 3.320 | -4.330 | 2.138 |
| C14 | -3.531 | 1.966 | 2.126 |
| H15 | 0.037 | -4.153 | -0.526 |
| P16 | 2.357 | 2.315 | -0.503 |
| H17 | -5.884 | 5.190 | 1.431 |
| H18 | -8.595 | 2.972 | -1.673 |
| H19 | 3.509 | -1.783 | -2.222 |
| C20 | 4.935 | -1.956 | 1.642 |
| H21 | 4.963 | -0.689 | 3.267 |
| C22 | -5.529 | 3.232 | 0.975 |
| H23 | 6.864 | -2.231 | 0.984 |
| C24 | 0.450 | 2.503 | -3.400 |
| H25 | 5.907 | 2.119 | -3.510 |
| C26 | -6.577 | -0.536 | -1.333 |
| H27 | -7.761 | -1.527 | -2.670 |
| H28 | 3.056 | -4.901 | 4.098 |
| H29 | -4.234 | -3.756 | -0.624 |
| H30 | 3.981 | -5.947 | 1.051 |
| C31 | -0.822 | -1.918 | 2.756 |
| H32 | 6.913 | 2.940 | -0.415 |
| H33 | -1.540 | -3.485 | 3.897 |

SMILES: CP(C)[C@H]1CC[C@H]1Cc1ccccc1

| atom | x (bohr) | y (bohr) | z (bohr) |
| --- | --- | --- | --- |
| C1 | -2.518 | -6.140 | 1.376 |
| C2 | -4.283 | 2.104 | 3.677 |
| C3 | -5.311 | 3.740 | -0.438 |
| C4 | 1.393 | -1.170 | -2.034 |
| C5 | -2.888 | 3.170 | -1.274 |
| H6 | 5.269 | 7.394 | -3.128 |
| C7 | -6.015 | 3.203 | 2.039 |
| C8 | 5.573 | 5.624 | -4.134 |
| C9 | -1.140 | 2.073 | 0.365 |
| O10 | 2.345 | 3.297 | -2.191 |
| H11 | 0.064 | -0.967 | -3.598 |
| H12 | 4.399 | -3.847 | 1.098 |
| H13 | -0.508 | 0.681 | 4.116 |
| H14 | -4.458 | -6.777 | 1.442 |
| H15 | -6.650 | 4.599 | -1.718 |
| C16 | -1.852 | 1.550 | 2.842 |
| H17 | -1.239 | -8.770 | 4.189 |
| H18 | -4.816 | 1.682 | 5.604 |
| C19 | -1.838 | -4.195 | -0.254 |
| C20 | 4.872 | 3.473 | -2.429 |
| H21 | 2.735 | 1.136 | 1.034 |
| O22 | 6.343 | 2.093 | -1.373 |
| H23 | -7.902 | 3.646 | 2.684 |
| H24 | 3.201 | -7.300 | 4.004 |
| C25 | 0.655 | -3.349 | -0.369 |
| C26 | -0.710 | -7.258 | 2.921 |
| H27 | -2.339 | 3.594 | -3.196 |
| C28 | 1.782 | -6.431 | 2.819 |
| H29 | -3.253 | -3.310 | -1.438 |
| H30 | 3.276 | -1.480 | -2.809 |
| C31 | 1.436 | 1.317 | -0.552 |
| C32 | 2.457 | -4.489 | 1.182 |
| H33 | 4.378 | 5.634 | -5.805 |
| H34 | 7.550 | 5.466 | -4.652 |

SMILES: CC(=O)O[C@H](Cc1ccccc1)c1ccccc1

| atom | x (bohr) | y (bohr) | z (bohr) |
| --- | --- | --- | --- |
| H1 | 0.515 | -1.256 | 1.279 |
| H2 | -0.785 | 1.857 | 4.519 |
| C3 | 1.598 | 2.368 | -0.071 |
| C4 | -2.167 | -0.127 | -1.541 |
| H5 | -2.995 | 1.608 | -2.293 |
| S6 | -0.675 | -1.638 | -4.212 |
| C7 | -1.989 | 1.453 | 2.899 |
| H8 | -2.987 | 3.183 | 2.381 |
| C9 | 0.078 | -4.653 | -2.823 |
| O10 | 4.110 | 1.128 | 3.504 |
| H11 | -3.726 | -1.325 | -0.914 |
| H12 | 1.553 | -4.495 | -1.403 |
| H13 | -1.606 | -5.498 | -1.996 |
| H14 | 2.399 | 1.884 | -1.919 |
| C15 | 3.782 | 2.528 | 1.730 |
| H16 | 0.748 | -5.858 | -4.347 |
| C17 | -0.430 | 0.477 | 0.682 |
| H18 | 5.166 | 4.037 | 1.320 |
| H19 | 0.805 | 4.268 | -0.283 |
| H20 | -3.391 | 0.061 | 3.481 |

SMILES: CSC[C@H](C)CC=O

| atom | x (bohr) | y (bohr) | z (bohr) |
| --- | --- | --- | --- |
| S1 | -0.196 | -0.695 | 7.042 |
| H2 | 2.722 | 3.326 | 4.503 |
| C3 | -0.794 | 0.072 | -7.406 |
| C4 | 2.460 | -0.321 | -0.988 |
| C5 | -1.991 | 0.782 | -2.346 |
| O6 | 0.327 | 1.563 | 8.616 |
| H7 | 4.272 | -0.487 | -1.981 |
| H8 | 1.713 | -4.424 | -0.784 |
| C9 | 2.627 | 1.879 | 0.799 |
| H10 | -4.434 | 0.262 | 6.198 |
| H11 | -0.316 | -0.202 | -9.372 |
| C12 | 1.935 | -2.988 | 2.894 |
| C13 | 0.467 | 0.093 | -3.009 |
| C14 | 1.995 | -2.767 | 0.383 |
| C15 | 2.325 | -0.803 | 4.629 |
| C16 | -2.772 | 0.121 | 4.999 |
| H17 | 1.615 | -4.822 | 3.749 |
| H18 | 3.960 | -1.128 | 5.856 |
| H19 | -2.455 | 1.070 | -0.376 |
| H20 | -4.667 | 1.014 | -8.163 |
| H21 | 2.948 | -0.783 | -6.088 |
| C22 | -3.236 | 0.756 | -6.728 |
| H23 | -3.027 | -1.359 | 3.591 |
| C24 | 2.579 | 1.671 | 3.310 |
| C25 | 1.044 | -0.257 | -5.552 |
| H26 | -5.726 | 1.650 | -3.649 |
| C27 | -3.830 | 1.112 | -4.189 |
| H28 | 2.823 | 3.729 | -0.055 |
| H29 | -2.371 | 1.934 | 4.114 |

SMILES: C[S@](=O)[C@@H]1C=C[C@H](c2ccccc2)C=C1

| atom | x (bohr) | y (bohr) | z (bohr) |
| --- | --- | --- | --- |
| H1 | -2.664 | 2.645 | -3.619 |
| O2 | -1.478 | 1.054 | 3.228 |
| C3 | -2.293 | -1.191 | 4.513 |
| C4 | 3.102 | 0.171 | -2.758 |
| H5 | -2.565 | -0.607 | 6.462 |
| O6 | -0.682 | 3.024 | -0.244 |
| H7 | 2.194 | -1.334 | -1.685 |
| H8 | -0.425 | 5.137 | -3.392 |
| C9 | -0.798 | 3.171 | -2.938 |
| C10 | 1.177 | -4.826 | 4.248 |
| H11 | -4.079 | -1.833 | 3.722 |
| H12 | 3.992 | 1.445 | -1.410 |
| C13 | 1.156 | 1.550 | -4.294 |
| O14 | 1.082 | 1.493 | -6.575 |
| O15 | -2.672 | -0.743 | -0.462 |
| H16 | 2.562 | -6.276 | 4.150 |
| C17 | -1.712 | 0.939 | 0.722 |
| H18 | 4.500 | -0.631 | -4.026 |
| C19 | -0.397 | -3.188 | 4.356 |

SMILES: C#CCOC(=O)OCC(C)=O